**Enthalpies of homolysis (computed, isolated molecules, 298.15 K, some bonds left out, machine-learned potential, ±3 kJ/mol)**

**CC(=CC1CCCN1)N(N)C(O)=CN**

bond,radicals formed,enthalpy of homolysis (kJ/mol)
C-H,CC(=[C]C1CCCN1)N(N)C(O)=CN + [H] (hydrogen atom),452
C-O,CC(=CC1CCCN1)N(N)[C]=CN + [OH] (hydroxyl radical),448
C-H,CC(=CC1CCCN1)N(N)C(O)=[C]N + [H] (hydrogen atom),433
C-N,[CH]=C(O)N(N)C(C)=CC1CCCN1 + [NH2] (amino radical),428
C-H,CC(=CC1[CH]CCN1)N(N)C(O)=CN + [H] (hydrogen atom),411
C-H,CC(=CC1C[CH]CN1)N(N)C(O)=CN + [H] (hydrogen atom),407
C-C,[CH3] (methyl radical) + NC=C(O)N(N)[C]=CC1CCCN1,393
C-C,[CH]=C(C)N(N)C(O)=CN + [CH]1CCCN1,391
C-H,CC(=CC1CC[CH]N1)N(N)C(O)=CN + [H] (hydrogen atom),383
N-H,CC(=CC1CCC[N]1)N(N)C(O)=CN + [H] (hydrogen atom),383
C-H,[CH2]C(=CC1CCCN1)N(N)C(O)=CN + [H] (hydrogen atom),371
N-H,CC(=CC1CCCN1)N([NH])C(O)=CN + [H] (hydrogen atom),327
C-H,CC(=C[C]1CCCN1)N(N)C(O)=CN + [H] (hydrogen atom),323
N-H,CC(=CC1CCCN1)N(N)C(O)=C[NH] + [H] (hydrogen atom),319
C-N,CC(=CC1CCCN1)[N]N + NC=[C]O,318
C-N,C[C]=CC1CCCN1 + NC=C(O)[N]N,264
O-H,CC(=CC1CCCN1)N(N)C([O])=CN + [H] (hydrogen atom),256
N-N,CC(=CC1CCCN1)[N]C(O)=CN + [NH2] (amino radical),144

**CC(=CCNCCCc1nnc[nH]1)c1nnc[nH]1**

bond,radicals formed,enthalpy of homolysis (kJ/mol)
C-C,C[C]=CCNCCCc1nnc[nH]1 + [c]1nnc[nH]1,528
C-H,CC(=CCNCCCc1nn[c][nH]1)c1nnc[nH]1 + [H] (hydrogen atom),498
C-H,CC(=CCNCCCc1nnc[nH]1)c1nn[c][nH]1 + [H] (hydrogen atom),490
C-C,[CH2]CCNCC=C(C)c1nnc[nH]1 + [c]1nnc[nH]1,477
C-H,CC(=[C]CNCCCc1nnc[nH]1)c1nnc[nH]1 + [H] (hydrogen atom),454
C-C,[CH3] (methyl radical) + [C](=CCNCCCc1nnc[nH]1)c1nnc[nH]1,417
C-H,CC(=CCNC[CH]Cc1nnc[nH]1)c1nnc[nH]1 + [H] (hydrogen atom),417
N-H,CC(=CCNCCCC1=NN=C[N]1)c1nnc[nH]1 + [H] (hydrogen atom),416
C-C,[CH]=C(C)c1nnc[nH]1 + [CH2]NCCCc1nnc[nH]1,410
N-H,CC(=CCNCCCc1nnc[nH]1)C1=NN=C[N]1 + [H] (hydrogen atom),410
N-H,CC(=CC[N]CCCc1nnc[nH]1)c1nnc[nH]1 + [H] (hydrogen atom),401
C-H,CC(=CCN[CH]CCc1nnc[nH]1)c1nnc[nH]1 + [H] (hydrogen atom),385
C-H,[CH2]C(=CCNCCCc1nnc[nH]1)c1nnc[nH]1 + [H] (hydrogen atom),374
C-H,CC(=CCNCC[CH]c1nnc[nH]1)c1nnc[nH]1 + [H] (hydrogen atom),372
C-N,CC(=CC[NH])c1nnc[nH]1 + [CH2]CCc1nnc[nH]1,364
C-C,[CH2]NCC=C(C)c1nnc[nH]1 + [CH2]Cc1nnc[nH]1,364
C-C,[CH2]CNCC=C(C)c1nnc[nH]1 + [CH2]c1nnc[nH]1,345
C-H,CC(=C[CH]NCCCc1nnc[nH]1)c1nnc[nH]1 + [H] (hydrogen atom),325

**CC(=Cc1ccc2nc(S)nnc2n1)CN**

bond,radicals formed,enthalpy of homolysis (kJ/mol)
C-H,CC(=Cc1c[c]c2nc(S)nnc2n1)CN + [H] (hydrogen atom),479
C-C,[CH]=C(C)CN + Sc1nnc2n[c]ccc2n1,478
C-H,CC(=Cc1[c]cc2nc(S)nnc2n1)CN + [H] (hydrogen atom),472
C-H,CC(=[C]c1ccc2nc(S)nnc2n1)CN + [H] (hydrogen atom),442
N-H,CC(=Cc1ccc2nc(S)nnc2n1)C[NH] + [H] (hydrogen atom),421
C-C,[CH3] (methyl radical) + NC[C]=Cc1ccc2nc(S)nnc2n1,415
C-C,C[C]=Cc1ccc2nc(S)nnc2n1 + [CH2]N,380
S-H,CC(=Cc1ccc2nc([S])nnc2n1)CN + [H] (hydrogen atom),376
C-S,CC(=Cc1ccc2n[c]nnc2n1)CN + [SH] (sulfanyl radical),372
C-H,[CH2]C(=Cc1ccc2nc(S)nnc2n1)CN + [H] (hydrogen atom),353
C-H,CC([CH]N)=Cc1ccc2nc(S)nnc2n1 + [H] (hydrogen atom),311
C-N,[CH2]C(C)=Cc1ccc2nc(S)nnc2n1 + [NH2] (amino radical),285

**CC(=Cc1cocc1[N+](=O)[O-])c1ccc(NO)nn1**

bond,radicals formed,enthalpy of homolysis (kJ/mol)
C-C,[CH]=C(C)c1ccc(NO)nn1 + O=[N+]([O-])c1[c]coc1,523
C-H,CC(=Cc1co[c]c1[N+](=O)[O-])c1ccc(NO)nn1 + [H] (hydrogen atom),511
C-H,CC(=Cc1[c]occ1[N+](=O)[O-])c1ccc(NO)nn1 + [H] (hydrogen atom),501
C-H,CC(=Cc1cocc1[N+](=O)[O-])c1c[c]c(NO)nn1 + [H] (hydrogen atom),471
C-C,C[C]=Cc1cocc1[N+](=O)[O-] + ONc1cc[c]nn1,470
C-H,CC(=Cc1cocc1[N+](=O)[O-])c1[c]cc(NO)nn1 + [H] (hydrogen atom),463
C-H,CC(=[C]c1cocc1[N+](=O)[O-])c1ccc(NO)nn1 + [H] (hydrogen atom),438
C-C,[CH3] (methyl radical) + O=[N+]([O-])c1cocc1C=[C]c1ccc(NO)nn1,409
C-H,[CH2]C(=Cc1cocc1[N+](=O)[O-])c1ccc(NO)nn1 + [H] (hydrogen atom),363
C-N,CC(=Cc1cocc1[N+](=O)[O-])c1cc[c]nn1 + [NH]O,360
N-H,CC(=Cc1cocc1[N+](=O)[O-])c1ccc([N]O)nn1 + [H] (hydrogen atom),319
O-H,CC(=Cc1cocc1[N+](=O)[O-])c1ccc(N[O])nn1 + [H] (hydrogen atom),304
N-O,CC(=Cc1cocc1[N+](=O)[O-])c1ccc([NH])nn1 + [OH] (hydroxyl radical),221

**CC(=NO)C(N)(C[Si](C)(C)C)NC(=O)c1ncc(O)cc1[N+](=O)[O-]**

bond,radicals formed,enthalpy of homolysis (kJ/mol)
C-H,CC(=NO)C(N)(C[Si](C)(C)C)NC(=O)c1ncc(O)[c]c1[N+](=O)[O-] + [H] (hydrogen atom),483
C-O,CC(=NO)C(N)(C[Si](C)(C)C)NC(=O)c1nc[c]cc1[N+](=O)[O-] + [OH] (hydroxyl radical),469
N-H,CC(=NO)C(N)(C[Si](C)(C)C)[N]C(=O)c1ncc(O)cc1[N+](=O)[O-] + [H] (hydrogen atom),464
C-H,CC(=NO)C(N)(C[Si](C)(C)C)NC(=O)c1n[c]c(O)cc1[N+](=O)[O-] + [H] (hydrogen atom),455
C-H,[CH2][Si](C)(C)CC(N)(NC(=O)c1ncc(O)cc1[N+](=O)[O-])C(C)=NO + [H] (hydrogen atom),423
N-H,CC(=NO)C([NH])(C[Si](C)(C)C)NC(=O)c1ncc(O)cc1[N+](=O)[O-] + [H] (hydrogen atom),412
C-H,CC(=NO)C(N)([CH][Si](C)(C)C)NC(=O)c1ncc(O)cc1[N+](=O)[O-] + [H] (hydrogen atom),411
C-C,[CH3] (methyl radical) + C[Si](C)(C)CC(N)([C]=NO)NC(=O)c1ncc(O)cc1[N+](=O)[O-],411
C-C,CC(=NO)C(N)(C[Si](C)(C)C)N[C]=O + O=[N+]([O-])c1[c]ncc(O)c1,397
C-Si,CC(=NO)C(N)(C[Si](C)C)NC(=O)c1ncc(O)cc1[N+](=O)[O-] + [CH3] (methyl radical),391
O-H,CC(=NO)C(N)(C[Si](C)(C)C)NC(=O)c1ncc([O])cc1[N+](=O)[O-] + [H] (hydrogen atom),377
C-Si,[CH2]C(N)(NC(=O)c1ncc(O)cc1[N+](=O)[O-])C(C)=NO + C[Si](C)C,376
C-H,[CH2]C(=NO)C(N)(C[Si](C)(C)C)NC(=O)c1ncc(O)cc1[N+](=O)[O-] + [H] (hydrogen atom),372
O-H,CC(=N[O])C(N)(C[Si](C)(C)C)NC(=O)c1ncc(O)cc1[N+](=O)[O-] + [H] (hydrogen atom),349
C-N,CC(=NO)[C](N)C[Si](C)(C)C + [NH]C(=O)c1ncc(O)cc1[N+](=O)[O-],338
C-C,C[C]=NO + C[Si](C)(C)C[C](N)NC(=O)c1ncc(O)cc1[N+](=O)[O-],315
C-N,CC(=NO)[C](C[Si](C)(C)C)NC(=O)c1ncc(O)cc1[N+](=O)[O-] + [NH2] (amino radical),311
C-C,CC(=NO)[C](N)NC(=O)c1ncc(O)cc1[N+](=O)[O-] + [CH2][Si](C)(C)C,270
N-O,CC(=[N])C(N)(C[Si](C)(C)C)NC(=O)c1ncc(O)cc1[N+](=O)[O-] + [OH] (hydroxyl radical),257

**CC(=Nc1ccsc1)C1CCNCCC1C(F)F**

bond,radicals formed,enthalpy of homolysis (kJ/mol)
C-H,CC(=Nc1c[c]sc1)C1CCNCCC1C(F)F + [H] (hydrogen atom),499
C-H,CC(=Nc1[c]scc1)C1CCNCCC1C(F)F + [H] (hydrogen atom),490
C-H,CC(=Nc1[c]csc1)C1CCNCCC1C(F)F + [H] (hydrogen atom),483
C-H,CC(=Nc1ccsc1)C1CCNCCC1[C](F)F + [H] (hydrogen atom),428
N-H,CC(=Nc1ccsc1)C1CC[N]CCC1C(F)F + [H] (hydrogen atom),407
C-H,CC(=Nc1ccsc1)C1CCNC[CH]C1C(F)F + [H] (hydrogen atom),404
C-H,CC(=Nc1ccsc1)C1[CH]CNCCC1C(F)F + [H] (hydrogen atom),402
C-H,CC(=Nc1ccsc1)C1CCNCC[C]1C(F)F + [H] (hydrogen atom),399
C-N,CC(=[N])C1CCNCCC1C(F)F + [c]1ccsc1,385
C-C,CC(=Nc1ccsc1)C1[CH]CCNCC1 + F[CH]F,384
C-H,CC(=Nc1ccsc1)C1CCN[CH]CC1C(F)F + [H] (hydrogen atom),379
C-H,[CH2]C(=Nc1ccsc1)C1CCNCCC1C(F)F + [H] (hydrogen atom),372
C-H,CC(=Nc1ccsc1)[C]1CCNCCC1C(F)F + [H] (hydrogen atom),372
C-H,CC(=Nc1ccsc1)C1C[CH]NCCC1C(F)F + [H] (hydrogen atom),372
C-C,[CH3] (methyl radical) + FC(F)C1CCNCCC1[C]=Nc1ccsc1,369

**CC(=O)C#Cc1nnoc1C(=O)OCOC(C)=O**

bond,radicals formed,enthalpy of homolysis (kJ/mol)
C-C,[C]#CC(C)=O + CC(=O)OCOC(=O)c1[c]nno1,621
C-C,C[C]=O (acetyl radical) + [C]#Cc1nnoc1C(=O)OCOC(C)=O,497
C-H,CC(=O)C#Cc1nnoc1C(=O)O[CH]OC(C)=O + [H] (hydrogen atom),424
C-O,CC(=O)C#Cc1nnoc1[C]=O + CC(=O)OC[O],418
C-H,[CH2]C(=O)OCOC(=O)c1onnc1C#CC(C)=O + [H] (hydrogen atom),412
C-O,CC(=O)C#Cc1nnoc1C(=O)OC[O] + C[C]=O (acetyl radical),412
C-C,CC(=O)C#Cc1nnoc1C(=O)OCO[C]=O + [CH3] (methyl radical),411
C-H,[CH2]C(=O)C#Cc1nnoc1C(=O)OCOC(C)=O + [H] (hydrogen atom),403
C-O,CC(=O)C#Cc1nnoc1C([O])=O + [CH2]OC(C)=O,398
C-O,[CH2]OC(=O)c1onnc1C#CC(C)=O + CC([O])=O,382
C-C,[CH3] (methyl radical) + CC(=O)OCOC(=O)c1onnc1C#C[C]=O,360

**CC(=O)C#Cn1cncc1CC(C)C**

bond,radicals formed,enthalpy of homolysis (kJ/mol)
C-H,CC(=O)C#Cn1cn[c]c1CC(C)C + [H] (hydrogen atom),494
C-H,CC(=O)C#Cn1[c]ncc1CC(C)C + [H] (hydrogen atom),491
C-C,CC(=O)C#Cn1[c]cnc1 + [CH2]C(C)C,483
C-C,C[C]=O (acetyl radical) + [C]#Cn1cncc1CC(C)C,455
C-N,[C]#CC(C)=O + CC(C)CC1=CN=C[N]1,454
C-H,[CH2]C(C)Cc1cncn1C#CC(C)=O + [H] (hydrogen atom),426
C-H,C[C](C)Cc1cncn1C#CC(C)=O + [H] (hydrogen atom),405
C-H,[CH2]C(=O)C#Cn1cncc1CC(C)C + [H] (hydrogen atom),405
C-C,C[CH]Cc1cncn1C#CC(C)=O + [CH3] (methyl radical),372
C-H,CC(=O)C#Cn1cncc1[CH]C(C)C + [H] (hydrogen atom),364
C-C,[CH3] (methyl radical) + CC(C)Cc1cncn1C#C[C]=O,325
C-C,[CH2]c1cncn1C#CC(C)=O + C[CH]C (isopropyl radical),314